Bond strengths, computed (isolated molecules, 298.15 K, from a machine-learned potential, ±0.4 kcal/mol)

**CSCCCCF**

bond	radicals formed	bond dissociation enthalpy (kcal/mol)
C-F	[CH2]CCCSC + [F]	113.5
C-H	CSCC[CH]CF + [H]	100.2
C-H	CSCCC[CH]F + [H]	99.6
C-H	CSC[CH]CCF + [H]	97.5
C-H	[CH2]SCCCCF + [H]	93.9
C-H	CS[CH]CCCF + [H]	93.0
C-C	[CH2]CCSC + [CH2]F	92.1
C-C	[CH2]CSC + [CH2]CF	89.4
C-C	[CH2]SC + [CH2]CCF	81.8
C-S	[CH3] + FCCCC[S]	73.2
C-S	C[S] + [CH2]CCCF	73.0

**CSCCCP(C)(C)=O**

bond	radicals formed	bond dissociation enthalpy (kcal/mol)
C-H	[CH2]P(C)(=O)CCCSC + [H]	103.0
C-H	CSCC[CH]P(C)(C)=O + [H]	98.6
C-H	CSC[CH]CP(C)(C)=O + [H]	96.3
C-H	[CH2]SCCCP(C)(C)=O + [H]	93.4
C-H	CS[CH]CCP(C)(C)=O + [H]	92.8
C-C	[CH2]CSC + [CH2]P(C)(C)=O	89.4
C-P	[CH2]CCSC + C[P](C)=O	85.8
C-P	CSCCC[P](C)=O + [CH3]	85.6
C-C	[CH2]SC + [CH2]CP(C)(C)=O	81.6
C-S	C[S] + [CH2]CCP(C)(C)=O	73.8
C-S	[CH3] + CP(C)(=O)CCC[S]	73.3

**ClCCCCC1CO1**

bond	radicals formed	bond dissociation enthalpy (kcal/mol)
C-H	ClCCCCC1[CH]O1 + [H]	103.6
C-H	ClCCCC[C]1CO1 + [H]	102.0
C-H	ClCC[CH]CC1CO1 + [H]	98.7
C-H	ClC[CH]CCC1CO1 + [H]	97.8
C-H	Cl[CH]CCCC1CO1 + [H]	97.4
C-H	ClCCC[CH]C1CO1 + [H]	96.3
C-C	[CH2]CCCCl + [CH]1CO1	96.0
C-C	[CH2]CCl + [CH2]CC1CO1	89.3
C-C	[CH2]Cl + [CH2]CCC1CO1	88.7
C-C	[CH2]CCCl + [CH2]C1CO1	87.4
C-Cl	[Cl] + [CH2]CCCC1CO1	85.0

**ClCCCCCl**

bond	radicals formed	bond dissociation enthalpy (kcal/mol)
C-H	ClC[CH]CCCl + [H]	98.6
C-H	Cl[CH]CCCCl + [H]	97.4
C-C	[CH2]CCl + [CH2]CCl	89.4
C-C	[CH2]Cl + [CH2]CCCl	89.3
C-Cl	[Cl] + [CH2]CCCCl	85.3

**FC(F)CCCCl**

bond	radicals formed	bond dissociation enthalpy (kcal/mol)
C-F	[F] + F[CH]CCCCl	121.0
C-H	FC(F)[CH]CCCl + [H]	101.5
C-H	F[C](F)CCCCl + [H]	101.3
C-H	FC(F)C[CH]CCl + [H]	99.1
C-H	FC(F)CC[CH]Cl + [H]	97.5
C-C	F[CH]F + [CH2]CCCl	96.0
C-C	[CH2]C(F)F + [CH2]CCl	91.6
C-C	[CH2]CC(F)F + [CH2]Cl	88.6
C-Cl	[CH2]CCC(F)F + [Cl]	84.8

**FCCCC(F)(F)F**

bond	radicals formed	bond dissociation enthalpy (kcal/mol)
C-F	FCCC[C](F)F + [F]	127.7
C-F	[F] + [CH2]CCC(F)(F)F	113.1
C-H	FCC[CH]C(F)(F)F + [H]	102.5
C-C	[CH2]CCF + F[C](F)F	101.6
C-H	FC[CH]CC(F)(F)F + [H]	101.0
C-H	F[CH]CCC(F)(F)F + [H]	99.9
C-C	[CH2]CF + [CH2]C(F)(F)F	93.8
C-C	[CH2]F + [CH2]CC(F)(F)F	92.7